# Conformers (calculated, gas phase, atoms numbered as in the SMILES, hydrogens last, machine-learned potential, ±0.4 kJ/mol)

## CC#C[C@@H](Br)CCCC#N

{"conformer": "1", "shape": "C3-C4-C6-C7 -56°; C4-C6-C7-C8 -179°; C6-C7-C8-C9 -61°", "relative_energy_kj_per_mol": 0.0}
{"conformer": "2", "shape": "C3-C4-C6-C7 -72°; C4-C6-C7-C8 59°; C6-C7-C8-C9 57°", "relative_energy_kj_per_mol": 0.6}
{"conformer": "3", "shape": "C3-C4-C6-C7 -56°; C4-C6-C7-C8 176°; C6-C7-C8-C9 61°", "relative_energy_kj_per_mol": 1.9}
{"conformer": "4", "shape": "C3-C4-C6-C7 55°; C4-C6-C7-C8 55°; C6-C7-C8-C9 55°", "relative_energy_kj_per_mol": 2.4}
{"conformer": "5", "shape": "C3-C4-C6-C7 61°; C4-C6-C7-C8 179°; C6-C7-C8-C9 -63°", "relative_energy_kj_per_mol": 2.5}

## CC#C[C@@H](Br)CCCCO

{"conformer": "1", "shape": "C3-C4-C6-C7 -56°; C4-C6-C7-C8 179°; C6-C7-C8-C9 179°; C7-C8-C9-O10 65°; C8-C9-O10-H23 -68°", "relative_energy_kj_per_mol": 0.0}
{"conformer": "2", "shape": "C3-C4-C6-C7 64°; C4-C6-C7-C8 180°; C6-C7-C8-C9 -176°; C7-C8-C9-O10 61°; C8-C9-O10-H23 66°", "relative_energy_kj_per_mol": 0.2}
{"conformer": "3", "shape": "C3-C4-C6-C7 -53°; C4-C6-C7-C8 -155°; C6-C7-C8-C9 67°; C7-C8-C9-O10 58°; C8-C9-O10-H23 -74°", "relative_energy_kj_per_mol": 0.5}
{"conformer": "4", "shape": "C3-C4-C6-C7 64°; C4-C6-C7-C8 179°; C6-C7-C8-C9 -179°; C7-C8-C9-O10 -177°; C8-C9-O10-H23 -61°", "relative_energy_kj_per_mol": 1.1}
{"conformer": "5", "shape": "C3-C4-C6-C7 173°; C4-C6-C7-C8 -178°; C6-C7-C8-C9 179°; C7-C8-C9-O10 179°; C8-C9-O10-H23 180°", "relative_energy_kj_per_mol": 1.3}

## CC#C[C@@H](Br)CCN

{"conformer": "1", "shape": "C3-C4-C6-C7 171°; C4-C6-C7-N8 -61°; C6-C7-N8-H17 -75°", "relative_energy_kj_per_mol": 0.0}
{"conformer": "2", "shape": "C3-C4-C6-C7 66°; C4-C6-C7-N8 64°; C6-C7-N8-H17 72°", "relative_energy_kj_per_mol": 0.9}
{"conformer": "3", "shape": "C3-C4-C6-C7 57°; C4-C6-C7-N8 57°; C6-C7-N8-H17 162°", "relative_energy_kj_per_mol": 3.1}
{"conformer": "4", "shape": "C3-C4-C6-C7 64°; C4-C6-C7-N8 -180°; C6-C7-N8-H17 61°", "relative_energy_kj_per_mol": 5.0}
{"conformer": "5", "shape": "C3-C4-C6-C7 -59°; C4-C6-C7-N8 177°; C6-C7-N8-H17 -71°", "relative_energy_kj_per_mol": 5.6}

## CC#C[C@@H](Br)CCc1ccc(F)cc1

{"conformer": "1", "shape": "C3-C4-C6-C7 175°; C4-C6-C7-C8 -57°; C6-C7-C8-C9 104°", "relative_energy_kj_per_mol": 0.0}
{"conformer": "2", "shape": "C3-C4-C6-C7 62°; C4-C6-C7-C8 60°; C6-C7-C8-C9 75°", "relative_energy_kj_per_mol": 0.8}
{"conformer": "3", "shape": "C3-C4-C6-C7 -56°; C4-C6-C7-C8 -180°; C6-C7-C8-C9 89°", "relative_energy_kj_per_mol": 3.3}
{"conformer": "4", "shape": "C3-C4-C6-C7 -68°; C4-C6-C7-C8 60°; C6-C7-C8-C9 69°", "relative_energy_kj_per_mol": 4.2}
{"conformer": "5", "shape": "C3-C4-C6-C7 175°; C4-C6-C7-C8 -178°; C6-C7-C8-C9 97°", "relative_energy_kj_per_mol": 4.8}

## CC#C[C@@H](Br)CCc1ccc([N+](=O)[O-])cc1

{"conformer": "1", "shape": "C3-C4-C6-C7 175°; C4-C6-C7-C8 -58°; C6-C7-C8-C9 105°; C10-C11-N12-O13 2°", "relative_energy_kj_per_mol": 0.0}
{"conformer": "2", "shape": "C3-C4-C6-C7 61°; C4-C6-C7-C8 60°; C6-C7-C8-C9 -103°; C10-C11-N12-O13 179°", "relative_energy_kj_per_mol": 0.8}
{"conformer": "3", "shape": "C3-C4-C6-C7 -68°; C4-C6-C7-C8 60°; C6-C7-C8-C9 -109°; C10-C11-N12-O13 -1°", "relative_energy_kj_per_mol": 1.3}
{"conformer": "4", "shape": "C3-C4-C6-C7 -56°; C4-C6-C7-C8 -180°; C6-C7-C8-C9 90°; C10-C11-N12-O13 -1°", "relative_energy_kj_per_mol": 2.3}
{"conformer": "5", "shape": "C3-C4-C6-C7 -57°; C4-C6-C7-C8 -180°; C6-C7-C8-C9 -95°; C10-C11-N12-O13 180°", "relative_energy_kj_per_mol": 2.4}

## CC#CCC[C@@H](Br)C(C)=O

{"conformer": "1", "shape": "C3-C4-C5-C6 -56°; C4-C5-C6-Br7 176°; C5-C6-C8-C9 160°", "relative_energy_kj_per_mol": 0.0}
{"conformer": "2", "shape": "C3-C4-C5-C6 59°; C4-C5-C6-Br7 66°; C5-C6-C8-C9 -52°", "relative_energy_kj_per_mol": 4.4}
{"conformer": "3", "shape": "C3-C4-C5-C6 65°; C4-C5-C6-Br7 167°; C5-C6-C8-C9 -50°", "relative_energy_kj_per_mol": 6.5}
{"conformer": "4", "shape": "C3-C4-C5-C6 -177°; C4-C5-C6-Br7 173°; C5-C6-C8-C9 162°", "relative_energy_kj_per_mol": 6.7}
{"conformer": "5", "shape": "C3-C4-C5-C6 -63°; C4-C5-C6-Br7 176°; C5-C6-C8-C9 -51°", "relative_energy_kj_per_mol": 7.0}